Electron affinities of radicals, computed (isolated molecules, 298.15 K, ±0.5 kcal/mol):

radical,anion,electron affinity (kcal/mol)
[CH2]C(=O)OCCCO,[CH2-]C(=O)OCCCO,50.2
CC(=O)OCCC[O],CC(=O)OCCC[O-],47.6